# Calculated conformers (isolated molecules, atoms numbered as in the SMILES, hydrogens last, ±0.004 eV)

## O=C(O)N1C[C@@H](CO)CC1=O

conformer: shape | ΔE (eV)
1: O1-C2-O3-H12 -179°; O1-C2-N4-C5 2°; C5-C6-C7-O8 63°; C6-C7-O8-H18 -180°; hydrogen bond O3-H···O11 1.70 Å | 0.000
2: O1-C2-O3-H12 180°; O1-C2-N4-C5 2°; C5-C6-C7-O8 59°; C6-C7-O8-H18 -180°; hydrogen bond O3-H···O11 1.69 Å | 0.008
3: O1-C2-O3-H12 179°; O1-C2-N4-C5 -1°; C5-C6-C7-O8 -64°; C6-C7-O8-H18 176°; hydrogen bond O3-H···O11 1.70 Å | 0.010
4: O1-C2-O3-H12 -178°; O1-C2-N4-C5 1°; C5-C6-C7-O8 180°; C6-C7-O8-H18 178°; hydrogen bond O3-H···O11 1.70 Å | 0.022
5: O1-C2-O3-H12 -178°; O1-C2-N4-C5 2°; C5-C6-C7-O8 -60°; C6-C7-O8-H18 180°; hydrogen bond O3-H···O11 1.70 Å | 0.023

## O=C(O)N1C[C@@H](Cc2ccccc2)CC1=O

1: O1-C2-O3-H17 -179°; O1-C2-N4-C5 2°; C5-C6-C7-C8 59°; C6-C7-C8-C9 90°; hydrogen bond O3-H···O16 1.70 Å | 0.000
2: O1-C2-O3-H17 179°; O1-C2-N4-C5 -2°; C5-C6-C7-C8 179°; C6-C7-C8-C9 74°; hydrogen bond O3-H···O16 1.70 Å | 0.014
3: O1-C2-O3-H17 -179°; O1-C2-N4-C5 2°; C5-C6-C7-C8 -178°; C6-C7-C8-C9 76°; hydrogen bond O3-H···O16 1.70 Å | 0.020
4: O1-C2-O3-H17 -178°; O1-C2-N4-C5 1°; C5-C6-C7-C8 -61°; C6-C7-C8-C9 100°; hydrogen bond O3-H···O16 1.70 Å | 0.022
5: O1-C2-O3-H17 -179°; O1-C2-N4-C5 2°; C5-C6-C7-C8 62°; C6-C7-C8-C9 88°; hydrogen bond O3-H···O16 1.70 Å | 0.037